Electron affinities of radicals, calculated (isolated molecules, 298.15 K, ±0.5 kcal/mol):

radical,anion,electron affinity (kcal/mol)
[CH2]S(=O)C(C=C)C(F)F,C=CC(C(F)F)S([CH2-])=O,50.5
C=C[C](C(F)F)S(C)=O,C=C[C-](C(F)F)S(C)=O,51.9